## Deprotonation enthalpies, computed (gas phase, 298.15 K, ±0.6 kcal/mol)

### C#Cc1ccc(OC)c(C=O)c1

{"ion_formed": "[C-]#Cc1ccc(OC)c(C=O)c1", "atom": "C", "deprotonation_enthalpy_kcal_per_mol": 368.9}

### C#Cc1ccc(SC)cc1C(C)=O

{"ion_formed": "C#Cc1ccc(SC)cc1C([CH2-])=O", "atom": "C", "deprotonation_enthalpy_kcal_per_mol": 359.0}
{"ion_formed": "[C-]#Cc1ccc(SC)cc1C(C)=O", "atom": "C", "deprotonation_enthalpy_kcal_per_mol": 360.8}

### C#Cc1ccc([N+](=O)[O-])cc1NC(C)=O

{"ion_formed": "C#Cc1ccc([N+](=O)[O-])cc1[N-]C(C)=O", "atom": "N", "deprotonation_enthalpy_kcal_per_mol": 337.9}
{"ion_formed": "[C-]#Cc1ccc([N+](=O)[O-])cc1NC(C)=O", "atom": "C", "deprotonation_enthalpy_kcal_per_mol": 347.7}
{"ion_formed": "C#Cc1ccc([N+](=O)[O-])cc1NC([CH2-])=O", "atom": "C", "deprotonation_enthalpy_kcal_per_mol": 359.2}

### C=Cc1cc(C#N)ccc1NC(C)=O

{"ion_formed": "C=Cc1cc(C#N)ccc1[N-]C(C)=O", "atom": "N", "deprotonation_enthalpy_kcal_per_mol": 334.6}
{"ion_formed": "C=Cc1cc(C#N)ccc1NC([CH2-])=O", "atom": "C", "deprotonation_enthalpy_kcal_per_mol": 357.7}

### C=Cc1cc(C=O)ccc1CN

{"ion_formed": "C=Cc1cc(C=O)ccc1C[NH-]", "atom": "N", "deprotonation_enthalpy_kcal_per_mol": 378.8}

### C=Cc1cc(O)ccc1Cc1ccccc1

{"ion_formed": "C=Cc1cc([O-])ccc1Cc1ccccc1", "atom": "O", "deprotonation_enthalpy_kcal_per_mol": 345.4}